# Bond dissociation enthalpies (computed, isolated molecules, 298.15 K, machine-learned potential, ±0.5 kcal/mol)

## CC=Cc1cccc(S)c1

bond: radicals formed, bond dissociation enthalpy (kcal/mol)
C-C: [CH]=CC + Sc1c[c]ccc1, 116.5
C-H: CC=Cc1cc[c]c(S)c1 + hydrogen atom ([H]), 113.2
C-H: CC=Cc1[c]ccc(S)c1 + hydrogen atom ([H]), 112.6
C-H: CC=Cc1[c]c(S)ccc1 + hydrogen atom ([H]), 112.6
C-H: CC=Cc1c[c]cc(S)c1 + hydrogen atom ([H]), 112.4
C-H: C[C]=Cc1cccc(S)c1 + hydrogen atom ([H]), 107.8
C-H: CC=[C]c1cccc(S)c1 + hydrogen atom ([H]), 104.3
C-C: methyl radical ([CH3]) + [CH]=Cc1cccc(S)c1, 101.5
C-S: CC=Cc1c[c]ccc1 + sulfanyl radical ([SH]), 87.6
C-H: [CH2]C=Cc1cccc(S)c1 + hydrogen atom ([H]), 82.9
S-H: CC=Cc1cccc([S])c1 + hydrogen atom ([H]), 80.3

## NNC1CCCCO1

C-H: NNC1[CH]CCCO1 + hydrogen atom ([H]), 100.8
C-H: NNC1CC[CH]CO1 + hydrogen atom ([H]), 100.4
C-H: NNC1C[CH]CCO1 + hydrogen atom ([H]), 99.6
C-H: NNC1CCC[CH]O1 + hydrogen atom ([H]), 96.2
C-H: NN[C]1CCCCO1 + hydrogen atom ([H]), 95.5
N-H: [NH]NC1CCCCO1 + hydrogen atom ([H]), 85.0
N-H: N[N]C1CCCCO1 + hydrogen atom ([H]), 81.6
C-N: [NH]N + [CH]1CCCCO1, 71.5
N-N: amino radical ([NH2]) + [NH]C1CCCCO1, 67.1

## CC(=O)CC(=O)Nc1cccc(C=O)c1

C-H: CC(=O)CC(=O)Nc1cc[c]c(C=O)c1 + hydrogen atom ([H]), 114.1
C-H: CC(=O)CC(=O)Nc1[c]c(C=O)ccc1 + hydrogen atom ([H]), 113.8
C-H: CC(=O)CC(=O)Nc1[c]ccc(C=O)c1 + hydrogen atom ([H]), 113.6
C-N: CC(=O)CC([NH])=O + O=Cc1c[c]ccc1, 113.2
C-H: CC(=O)CC(=O)Nc1c[c]cc(C=O)c1 + hydrogen atom ([H]), 112.9
N-H: CC(=O)CC(=O)[N]c1cccc(C=O)c1 + hydrogen atom ([H]), 101.1
C-C: CC(=O)CC(=O)Nc1c[c]ccc1 + formyl radical ([CH]=O), 99.2
C-H: [CH2]C(=O)CC(=O)Nc1cccc(C=O)c1 + hydrogen atom ([H]), 96.2
C-H: CC(=O)CC(=O)Nc1cccc([C]=O)c1 + hydrogen atom ([H]), 91.1
C-H: CC(=O)[CH]C(=O)Nc1cccc(C=O)c1 + hydrogen atom ([H]), 90.6
C-N: CC(=O)C[C]=O + [NH]c1cccc(C=O)c1, 87.3
C-C: methyl radical ([CH3]) + O=[C]CC(=O)Nc1cccc(C=O)c1, 86.9
C-C: [CH2]C(C)=O + O=[C]Nc1cccc(C=O)c1, 83.5
C-C: acetyl radical (C[C]=O) + [CH2]C(=O)Nc1cccc(C=O)c1, 81.3

## CCN=[N+]=[N-]

C-H: [CH2]CN=[N+]=[N-] + hydrogen atom ([H]), 102.7
C-H: C[CH]N=[N+]=[N-] + hydrogen atom ([H]), 90.1
C-C: methyl radical ([CH3]) + [CH2]N=[N+]=[N-], 82.0
C-N: ethyl radical ([CH2]C) + [N]=[N+]=[N-], 72.2

## N#Cc1ccnc(S)c1

C-C: [C]#N + Sc1c[c]ccn1, 130.6
C-H: N#Cc1[c]cnc(S)c1 + hydrogen atom ([H]), 116.0
C-H: N#Cc1[c]c(S)ncc1 + hydrogen atom ([H]), 115.3
C-H: N#Cc1c[c]nc(S)c1 + hydrogen atom ([H]), 108.6
S-H: N#Cc1ccnc([S])c1 + hydrogen atom ([H]), 87.3
C-S: N#Cc1c[c]ncc1 + sulfanyl radical ([SH]), 85.3

## Oc1nc(-c2ccccc2)cs1

C-C: Oc1n[c]cs1 + phenyl radical ([c]1ccccc1), 121.6
C-H: Oc1nc(-c2ccccc2)[c]s1 + hydrogen atom ([H]), 118.1
C-O: hydroxyl radical ([OH]) + [c]1nc(-c2ccccc2)cs1, 113.1
C-H: Oc1nc(-c2cc[c]cc2)cs1 + hydrogen atom ([H]), 113.0
C-H: Oc1nc(-c2c[c]ccc2)cs1 + hydrogen atom ([H]), 112.6
C-H: Oc1nc(-c2[c]cccc2)cs1 + hydrogen atom ([H]), 112.0
O-H: [O]c1nc(-c2ccccc2)cs1 + hydrogen atom ([H]), 78.4